## Calculated geometry (isolated molecules, Å, at the energy minimum)

24
C8H14OS
O -1.7097 2.1517 -0.4723
H -0.5404 2.7742 1.1064
C 1.2738 -2.0770 0.4046
S -1.4738 -1.7187 0.5034
C -0.0472 -2.6886 -0.0369
C 0.6689 1.7059 -0.3234
H 0.7773 1.6588 -1.4101
H 1.6036 2.0962 0.0857
C -0.9812 -0.1444 -0.2414
H -0.9700 -0.2687 -1.3289
H -0.0812 -2.7860 -1.1239
H -0.3382 3.6231 -0.4367
H 2.0887 -2.7319 0.0877
C 0.3995 0.3076 0.2274
H 1.2970 -2.0311 1.4952
C -2.0291 0.9028 0.1067
H -2.0999 0.9996 1.1983
H 2.4576 -0.2963 0.1466
H 1.5189 -0.7436 -1.2664
H 0.3650 0.3656 1.3223
C 1.4870 -0.6820 -0.1731
H -3.0050 0.6184 -0.2811
H -0.1873 -3.6799 0.3916
C -0.4744 2.6444 0.0182

Structure: C1CS[C@H]2COCC[C@@H]2C1